Relaxed molecules, calculated positions (Å). Atoms in no particular order

atom x y z
H1 -1.517 -0.934 0.029
H2 0.082 1.292 2.938
N3 0.277 -1.263 1.084
H4 -1.405 1.381 -1.665
C5 0.702 -0.591 2.196
H6 -0.364 0.837 -2.996
H7 0.807 -2.050 0.758
H8 1.809 0.126 -2.265
C9 -0.798 0.782 1.091
H10 -1.642 -0.212 -2.365
C11 0.074 -0.052 -1.098
C12 -0.884 0.524 -2.093
O13 1.499 -0.944 3.025
H14 2.055 -0.584 -0.578
N15 -0.002 0.620 2.195
O16 -1.526 1.709 0.847
C17 -0.552 -0.458 0.219
C18 1.382 -0.182 -1.321

Bonds of each atom but hydrogen, with their lengths:
N3: C5 1.367, H7 1.003, C17 1.443
C5: N3 1.367, O13 1.203, N15 1.401
C9: N15 1.371, O16 1.204, C17 1.536
C11: C12 1.497, C17 1.514, C18 1.333
C12: H4 1.090, H6 1.088, H10 1.091, C11 1.497
O13: C5 1.203
N15: H2 1.005, C5 1.401, C9 1.371
O16: C9 1.204
C17: H1 1.093, N3 1.443, C9 1.536, C11 1.514
C18: H8 1.081, C11 1.333, H14 1.080

Double bonds: C5=O13, C9=O16, C11=C18

SMILES: C=C(C)[C@H]1NC(=O)NC1=O

Atoms in the order of the SMILES: C18, C11, C12, C17, N3, C5, O13, N15, C9, O16

---

atom x y z
H1 1.250 -2.602 0.150
H2 -0.225 -3.711 -3.990
H3 0.895 2.015 0.117
O4 -0.504 -2.581 -0.945
H5 -1.358 3.066 -0.047
H6 -1.589 -2.774 -3.334
H7 -0.674 -0.139 1.670
C8 0.539 -0.586 0.050
H9 -1.236 -4.363 -2.670
H10 0.331 4.366 1.287
O11 1.290 -2.559 -2.294
C12 -1.017 2.686 0.913
C13 -0.238 3.630 1.853
H14 -1.856 2.222 1.433
H15 1.708 2.584 2.402
H16 0.227 1.893 3.097
C17 0.644 2.424 2.240
C18 0.211 1.739 0.918
O19 1.383 -0.155 -0.929
C20 -0.786 -3.469 -3.094
H21 -0.789 4.134 2.642
H22 1.632 -0.917 -1.472
C23 -0.015 0.273 0.914
C24 0.306 -2.057 0.142
C25 0.126 -2.830 -2.093
H26 -0.263 -2.285 1.036

Bonds of each atom but hydrogen, with their lengths:
O4: C24 1.453, C25 1.333
C8: O19 1.363, C23 1.338, C24 1.492
O11: C25 1.212
C12: H5 1.087, C13 1.543, H14 1.091, C18 1.551
C13: H10 1.089, C12 1.543, C17 1.543, H21 1.086
C17: C13 1.543, H15 1.088, H16 1.091, C18 1.551
C18: H3 1.089, C12 1.551, C17 1.551, C23 1.483
O19: C8 1.363, H22 0.968
C20: H2 1.084, H6 1.089, H9 1.087, C25 1.497
C23: H7 1.084, C8 1.338, C18 1.483
C24: H1 1.090, O4 1.453, C8 1.492, H26 1.084
C25: O4 1.333, O11 1.212, C20 1.497

Double bonds: C8=C23, O11=C25

C8=C23 Z: O19 and C18 on the same side

SMILES: CC(=O)OC/C(O)=C/C1CCC1

Atoms in the order of the SMILES: C20, C25, O11, O4, C24, C8, O19, C23, C18, C17, C13, C12

---

atom x y z
C1 0.961 -0.644 0.529
H2 -1.484 1.002 -1.167
C3 0.081 -0.176 -2.909
C4 -0.906 0.626 -0.340
H5 -2.158 1.550 1.124
H6 -0.857 0.710 3.060
C7 -1.284 0.936 0.963
C8 0.566 -0.322 1.825
C9 -0.561 0.471 2.051
F10 0.752 -0.692 -3.917
H11 1.830 -1.255 0.344
C12 0.217 -0.164 -0.539
O13 0.709 -0.551 -1.776
F14 0.044 1.147 -3.056
N15 1.938 -1.206 3.838
F16 -1.174 -0.618 -2.965
C17 1.328 -0.813 2.936

Bonds of each atom but hydrogen, with their lengths:
C1: C8 1.393, H11 1.078, C12 1.387
C3: F10 1.316, O13 1.349, F14 1.332, F16 1.332
C4: H2 1.077, C7 1.392, C12 1.387
C7: C4 1.392, H5 1.080, C9 1.387
C8: C1 1.393, C9 1.396, C17 1.434
C9: H6 1.078, C7 1.387, C8 1.396
F10: C3 1.316
C12: C1 1.387, C4 1.387, O13 1.386
O13: C3 1.349, C12 1.386
F14: C3 1.332
N15: C17 1.158
F16: C3 1.332
C17: C8 1.434, N15 1.158

Triple bond: N15#C17
Aromatic bonds: C1:C8, C1:C12, C4:C7, C4:C12, C7:C9, C8:C9

SMILES: N#Cc1cccc(OC(F)(F)F)c1

Atoms in the order of the SMILES: N15, C17, C8, C9, C7, C4, C12, O13, C3, F10, F14, F16, C1

---

atom x y z
O1 -0.537 -0.165 1.352
O2 0.020 1.693 0.232
H3 0.227 2.154 2.246
H4 -0.451 -2.142 0.754
C5 0.244 -1.807 -0.950
H6 -1.423 2.268 1.611
N7 -0.157 -2.632 -0.085
C8 -0.115 0.367 0.357
C9 0.338 -0.307 -0.911
H10 0.607 -3.202 -2.129
H11 -0.202 3.481 1.132
H12 -0.235 0.104 -1.742
C13 -0.374 2.444 1.389
O14 0.687 -2.241 -2.155
H15 1.372 -0.015 -1.102

Bonds of each atom but hydrogen, with their lengths:
O1: C8 1.205
O2: C8 1.339, C13 1.435
C5: N7 1.261, C9 1.503, O14 1.355
N7: H4 1.015, C5 1.261
C8: O1 1.205, O2 1.339, C9 1.506
C9: C5 1.503, C8 1.506, H12 1.090, H15 1.091
C13: O2 1.435, H3 1.086, H6 1.087, H11 1.082
O14: C5 1.355, H10 0.965

Double bonds: O1=C8, C5=N7

SMILES: COC(=O)CC(=N)O

Atoms in the order of the SMILES: C13, O2, C8, O1, C9, C5, N7, O14